Calculated conformers (gas phase, atoms numbered as in the SMILES, hydrogens last, machine-learned potential, ±0.1 kcal/mol):

N#Cc1ccc(C(=O)CCC(=O)CCO)cc1

conformer	shape	relative energy (kcal/mol)
1	C5-C6-C7-O8 -179°; C6-C7-C9-C10 173°; C7-C9-C10-C11 -66°; C9-C10-C11-O12 -18°; C10-C11-C13-C14 -93°; hydrogen bond O15-H···O8 1.96 Å	0.00
2	C5-C6-C7-O8 -2°; C6-C7-C9-C10 -176°; C7-C9-C10-C11 65°; C9-C10-C11-O12 23°; C10-C11-C13-C14 67°; hydrogen bond O15-H···O8 2.00 Å	1.39
3	C5-C6-C7-O8 0°; C6-C7-C9-C10 179°; C7-C9-C10-C11 -177°; C9-C10-C11-O12 4°; C10-C11-C13-C14 -173°; hydrogen bond O15-H···O12 2.16 Å	1.96
4	C5-C6-C7-O8 178°; C6-C7-C9-C10 -176°; C7-C9-C10-C11 67°; C9-C10-C11-O12 23°; C10-C11-C13-C14 -51°	3.41
5	C5-C6-C7-O8 4°; C6-C7-C9-C10 173°; C7-C9-C10-C11 62°; C9-C10-C11-O12 -151°; C10-C11-C13-C14 176°; hydrogen bond O15-H···O12 2.16 Å	3.99

C/C(N)=C\C1CCC1

conformer	shape	relative energy (kcal/mol)
1	C1-C2-N3-H12 -41°; C2-C4-C5-C6 -126°	0.00
2	C1-C2-N3-H12 167°; C2-C4-C5-C6 -180°	2.09
3	C1-C2-N3-H12 168°; C2-C4-C5-C6 -58°	2.98

C=CC/N=C/C=C/c1ccc(C(F)(F)F)cc1

conformer	shape	relative energy (kcal/mol)
1	C1-C2-C3-N4 -126°; C2-C3-N4-C5 121°; N4-C5-C6-C7 180°; C6-C7-C8-C9 -179°; C10-C11-C12-F13 168°	0.00
2	C1-C2-C3-N4 4°; C2-C3-N4-C5 -119°; N4-C5-C6-C7 180°; C6-C7-C8-C9 179°; C10-C11-C12-F13 25°	0.00
3	C1-C2-C3-N4 126°; C2-C3-N4-C5 -121°; N4-C5-C6-C7 -180°; C6-C7-C8-C9 6°; C10-C11-C12-F13 113°	0.02
4	C1-C2-C3-N4 5°; C2-C3-N4-C5 -119°; N4-C5-C6-C7 -180°; C6-C7-C8-C9 -173°; C10-C11-C12-F13 -64°	0.06
5	C1-C2-C3-N4 -123°; C2-C3-N4-C5 -119°; N4-C5-C6-C7 -179°; C6-C7-C8-C9 -176°; C10-C11-C12-F13 -168°	0.62

C=CC/N=C/C=C\c1ccc(C(F)(F)F)cc1

conformer	shape	relative energy (kcal/mol)
1	C1-C2-C3-N4 -127°; C2-C3-N4-C5 119°; N4-C5-C6-C7 174°; C6-C7-C8-C9 140°; C10-C11-C12-F13 -74°	0.00
2	C1-C2-C3-N4 -126°; C2-C3-N4-C5 118°; N4-C5-C6-C7 173°; C6-C7-C8-C9 -42°; C10-C11-C12-F13 -46°	0.00
3	C1-C2-C3-N4 -126°; C2-C3-N4-C5 116°; N4-C5-C6-C7 172°; C6-C7-C8-C9 -41°; C10-C11-C12-F13 139°	0.01
4	C1-C2-C3-N4 6°; C2-C3-N4-C5 -117°; N4-C5-C6-C7 -173°; C6-C7-C8-C9 -141°; C10-C11-C12-F13 -122°	0.06
5	C1-C2-C3-N4 125°; C2-C3-N4-C5 -123°; N4-C5-C6-C7 174°; C6-C7-C8-C9 -43°; C10-C11-C12-F13 35°	0.10

C=CC/N=C\C=C/c1ccc(C(F)(F)F)cc1

conformer	shape	relative energy (kcal/mol)
1	C1-C2-C3-N4 8°; C2-C3-N4-C5 -90°; N4-C5-C6-C7 -165°; C6-C7-C8-C9 -145°; C10-C11-C12-F13 -76°	0.00
2	C1-C2-C3-N4 8°; C2-C3-N4-C5 -92°; N4-C5-C6-C7 -163°; C6-C7-C8-C9 -146°; C10-C11-C12-F13 -114°	0.03
3	C1-C2-C3-N4 131°; C2-C3-N4-C5 -92°; N4-C5-C6-C7 -164°; C6-C7-C8-C9 -145°; C10-C11-C12-F13 9°	0.35
4	C1-C2-C3-N4 7°; C2-C3-N4-C5 -82°; N4-C5-C6-C7 169°; C6-C7-C8-C9 -40°; C10-C11-C12-F13 12°	0.62

C=CC/N=C\C=C\c1ccc(C(F)(F)F)cc1

conformer	shape	relative energy (kcal/mol)
1	C1-C2-C3-N4 8°; C2-C3-N4-C5 -85°; N4-C5-C6-C7 -179°; C6-C7-C8-C9 -169°; C10-C11-C12-F13 -75°	0.00
2	C1-C2-C3-N4 -132°; C2-C3-N4-C5 85°; N4-C5-C6-C7 179°; C6-C7-C8-C9 178°; C10-C11-C12-F13 -49°	0.38
3	C1-C2-C3-N4 -129°; C2-C3-N4-C5 85°; N4-C5-C6-C7 -179°; C6-C7-C8-C9 14°; C10-C11-C12-F13 171°	0.44
4	C1-C2-C3-N4 -131°; C2-C3-N4-C5 160°; N4-C5-C6-C7 180°; C6-C7-C8-C9 -175°; C10-C11-C12-F13 -75°	0.75
5	C1-C2-C3-N4 -118°; C2-C3-N4-C5 -83°; N4-C5-C6-C7 179°; C6-C7-C8-C9 -8°; C10-C11-C12-F13 -103°	0.89